Geometry and vibrations, calculated (gas phase, Å, at the energy minimum)

**CN(C)c1ccncc1C=O, C8H10N2O**

21
CN(C)c1ccncc1C=O C8H10N2O
C -0.4065 2.0922 0.3428
N 0.0926 1.0459 -0.5347
C 0.1475 1.4119 -1.9342
C 0.0242 -0.2663 -0.1884
C -0.2146 -1.2657 -1.1531
C -0.3884 -2.5786 -0.7618
N -0.3332 -3.0191 0.5044
C -0.0361 -2.0890 1.4029
C 0.1837 -0.7317 1.1449
C 0.7956 0.0075 2.2555
O 1.3660 1.0767 2.1914
H -0.9021 1.6560 1.2039
H -1.1408 2.6810 -0.2103
H 0.3931 2.7379 0.6973
H 0.4722 2.4472 -2.0010
H -0.8255 1.3209 -2.4289
H 0.8724 0.7956 -2.4600
H -0.3241 -1.0163 -2.1965
H -0.6101 -3.3270 -1.5121
H 0.0715 -2.4340 2.4262
H 0.7627 -0.5450 3.2118

Harmonic vibrations (cm^-1): 88, 111, 138, 197, 227, 232, 236, 288, 318, 364, 424, 469, 478, 560, 584, 690, 729, 769, 831, 866, 949, 991, 999, 1021, 1084, 1096, 1134, 1152, 1191, 1200, 1225, 1270, 1324, 1337, 1416, 1437, 1452, 1457, 1476, 1498, 1502, 1512, 1519, 1565, 1581, 1642, 1740, 2926, 2999, 3033, 3101, 3116, 3143, 3146, 3157, 3174, 3224
Zero-point energy: 4.673 eV
Entropy at 298.15 K (vibrations below 60 cm^-1 counted as 60): 409.5 J/(mol K)
Rotational constants (GHz): 1.565, 1.109, 0.689

**CC(=O)NCNC(=O)CN(C)C, C7H15N3O2**

27
CC(=O)NCNC(=O)CN(C)C C7H15N3O2
C -2.6183 0.5192 -2.6018
C -1.1269 0.5536 -2.3868
O -0.3974 -0.3635 -2.7248
N -0.6338 1.6927 -1.8240
C 0.7611 1.7506 -1.4539
N 1.0858 0.9231 -0.3179
C 0.5338 1.2021 0.8841
O -0.1141 2.2156 1.0999
C 0.8132 0.1750 1.9668
N 1.0350 -1.1563 1.4304
C 1.6864 -2.0091 2.4104
C -0.2249 -1.7506 1.0050
H -3.1413 1.3009 -2.0560
H -2.9926 -0.4553 -2.3004
H -2.8162 0.6403 -3.6651
H -1.2612 2.2908 -1.3155
H 0.9963 2.7840 -1.2179
H 1.3569 1.4141 -2.2955
H 1.4304 -0.0151 -0.4508
H 1.7144 0.5016 2.4887
H -0.0186 0.2189 2.6822
H 1.0804 -2.1376 3.3191
H 1.8605 -2.9913 1.9748
H 2.6462 -1.5801 2.6915
H -0.9203 -1.8790 1.8471
H -0.0345 -2.7234 0.5566
H -0.7003 -1.1212 0.2539

Harmonic vibrations (cm^-1): 24, 33, 40, 64, 89, 108, 125, 181, 232, 251, 266, 320, 342, 376, 396, 415, 490, 497, 535, 602, 625, 653, 673, 744, 841, 886, 920, 1007, 1010, 1059, 1070, 1074, 1097, 1105, 1125, 1153, 1181, 1209, 1262, 1279, 1303, 1312, 1352, 1380, 1406, 1425, 1447, 1466, 1471, 1480, 1487, 1492, 1494, 1506, 1507, 1519, 1542, 1549, 1740, 1746, 2957, 2960, 2988, 3059, 3078, 3082, 3085, 3107, 3128, 3131, 3140, 3155, 3169, 3594, 3642
Zero-point energy: 6.339 eV
Entropy at 298.15 K (vibrations below 60 cm^-1 counted as 60): 495.7 J/(mol K)
Rotational constants (GHz): 1.388, 0.563, 0.477

**N#CCCCCC(=O)N=[N+]=[N-], C6H8N4O**

19
N#CCCCCC(=O)N=[N+]=[N-] C6H8N4O
N 3.2557 2.2825 -1.5182
C 2.2288 1.8171 -1.7748
C 0.9202 1.2245 -2.0568
C 0.1451 0.9152 -0.7751
C 0.8671 -0.0931 0.1081
C 0.0858 -0.4355 1.3648
C -1.1580 -1.2329 1.0833
O -1.4552 -1.7162 0.0192
N -1.9556 -1.3691 2.2561
N -2.9799 -2.0562 2.0430
N -3.9213 -2.6585 1.9405
H 1.0776 0.3110 -2.6309
H 0.3640 1.9157 -2.6885
H -0.0178 1.8421 -0.2215
H -0.8304 0.5234 -1.0606
H 1.8390 0.3082 0.3985
H 1.0497 -1.0067 -0.4601
H 0.6887 -1.0308 2.0538
H -0.2033 0.4593 1.9192

Harmonic vibrations (cm^-1): 28, 37, 68, 97, 122, 156, 206, 242, 282, 307, 371, 473, 516, 540, 587, 600, 690, 777, 829, 874, 914, 922, 1029, 1037, 1085, 1094, 1135, 1186, 1220, 1243, 1270, 1332, 1350, 1370, 1406, 1423, 1462, 1481, 1490, 1505, 1769, 2213, 2296, 3043, 3049, 3052, 3064, 3088, 3094, 3111, 3116
Zero-point energy: 3.946 eV
Entropy at 298.15 K (vibrations below 60 cm^-1 counted as 60): 445.2 J/(mol K)
Rotational constants (GHz): 4.453, 0.385, 0.368

**OCc1ncnnc1O[C@@H]1CCNO1, C7H10N4O3**

24
OCc1ncnnc1O[C@@H]1CCNO1 C7H10N4O3
O -3.9066 0.0896 -0.5007
C -2.5838 -0.0580 -0.0689
C -1.6287 -0.1802 -1.2181
N -2.1038 -0.1465 -2.4379
C -1.1930 -0.2630 -3.4283
N 0.1059 -0.3994 -3.2836
N 0.6026 -0.4265 -2.0313
C -0.2342 -0.3272 -1.0306
O 0.1941 -0.3824 0.2445
C 1.6193 -0.3096 0.4589
C 1.8608 -0.6767 1.9168
C 2.1862 0.6900 2.5399
N 1.7775 1.6819 1.5443
O 2.0544 1.0081 0.3015
H -3.8867 0.0757 -1.4663
H -2.4828 -0.9459 0.5623
H -2.2821 0.7993 0.5408
H -1.5610 -0.2421 -4.4429
H 2.1253 -0.9099 -0.2880
H 2.6888 -1.3747 2.0057
H 0.9703 -1.1339 2.3396
H 3.2552 0.8001 2.7043
H 1.6618 0.8804 3.4733
H 0.7608 1.7509 1.5646

Harmonic vibrations (cm^-1): 35, 46, 73, 89, 124, 139, 214, 253, 298, 319, 344, 359, 457, 488, 569, 608, 627, 654, 693, 777, 787, 809, 852, 865, 903, 933, 949, 966, 978, 1013, 1028, 1072, 1073, 1085, 1121, 1154, 1203, 1241, 1249, 1262, 1275, 1284, 1318, 1326, 1332, 1368, 1376, 1411, 1453, 1468, 1471, 1493, 1502, 1512, 1595, 1612, 3018, 3046, 3083, 3094, 3134, 3152, 3167, 3221, 3423, 3727
Zero-point energy: 5.119 eV
Entropy at 298.15 K (vibrations below 60 cm^-1 counted as 60): 463.5 J/(mol K)
Rotational constants (GHz): 1.239, 0.448, 0.361

**c1ccc(C[C@@H]2CC[C@@H](c3ccco3)C2)cc1, C16H18O**

35
c1ccc(C[C@@H]2CC[C@@H](c3ccco3)C2)cc1 C16H18O
C 3.7009 -1.6586 -3.0058
C 3.8622 -0.6198 -2.0942
C 2.7701 0.1515 -1.7159
C 1.5002 -0.0989 -2.2383
C 0.3168 0.7095 -1.7819
C -0.1760 0.2938 -0.3993
C -0.6834 -1.1426 -0.2991
C -1.3868 -1.1571 1.0548
C -2.0787 0.2268 1.1610
C -2.0163 0.7998 2.5280
C -2.9554 1.1506 3.4431
C -2.2482 1.6606 4.5819
C -0.9343 1.5809 4.2696
O -0.7694 1.0583 3.0224
C -1.3737 1.1089 0.0934
C 1.3520 -1.1413 -3.1514
C 2.4419 -1.9168 -3.5345
H 4.5492 -2.2589 -3.3024
H 4.8388 -0.4102 -1.6803
H 2.9026 0.9603 -1.0078
H -0.5029 0.5959 -2.4964
H 0.5819 1.7694 -1.7641
H 0.6451 0.4099 0.3160
H 0.1095 -1.8850 -0.3778
H -1.3992 -1.3295 -1.1065
H -0.6417 -1.2452 1.8461
H -2.0950 -1.9753 1.1730
H -3.1361 0.1304 0.9163
H -4.0200 1.0598 3.3188
H -2.6625 2.0356 5.5005
H -0.0329 1.8386 4.7936
H -2.0552 1.2850 -0.7420
H -1.0837 2.0803 0.4913
H 0.3734 -1.3466 -3.5667
H 2.3068 -2.7202 -4.2453

Harmonic vibrations (cm^-1): 8, 27, 41, 60, 69, 113, 179, 209, 214, 242, 348, 364, 392, 411, 418, 478, 556, 594, 610, 629, 634, 686, 711, 714, 744, 765, 812, 824, 830, 858, 873, 876, 892, 903, 916, 928, 953, 954, 982, 986, 1004, 1018, 1020, 1027, 1050, 1067, 1094, 1100, 1113, 1128, 1147, 1159, 1173, 1186, 1198, 1232, 1234, 1236, 1267, 1276, 1284, 1306, 1313, 1325, 1332, 1345, 1362, 1363, 1372, 1398, 1422, 1486, 1489, 1491, 1496, 1510, 1533, 1555, 1632, 1644, 1654, 3011, 3020, 3025, 3039, 3057, 3070, 3073, 3102, 3103, 3114, 3166, 3169, 3184, 3193, 3206, 3255, 3266, 3290
Zero-point energy: 8.195 eV
Entropy at 298.15 K (vibrations below 60 cm^-1 counted as 60): 509.0 J/(mol K)
Rotational constants (GHz): 1.349, 0.195, 0.185

**N[C@@H]1CCC[C@@H](C[C@@H]2[C@H](S(N)(=O)=O)CCC[C@@H]2N)C1, C13H27N3O2S**

46
N[C@@H]1CCC[C@@H](C[C@@H]2[C@H](S(N)(=O)=O)CCC[C@@H]2N)C1 C13H27N3O2S
N 1.0807 3.9928 -0.1443
C 1.0081 3.4140 1.2001
C 2.4118 3.0565 1.6819
C 2.9740 1.8347 0.9599
C 2.0328 0.6414 1.0935
C 0.6407 0.9800 0.5649
C -0.3217 -0.2025 0.6709
C -0.0412 -1.3238 -0.3497
C -1.0339 -1.3494 -1.5279
S -0.9895 0.1670 -2.4651
N -1.8434 -0.2302 -3.8195
O 0.3660 0.3995 -2.8615
O -1.7386 1.1744 -1.7761
C -2.4565 -1.7013 -1.1037
C -2.4661 -3.0549 -0.3976
C -1.4676 -3.0897 0.7553
C -0.0639 -2.7300 0.2696
N 0.9919 -2.8434 1.2705
C 0.0874 2.1926 1.3069
H 0.1496 4.2388 -0.4573
H 1.4168 3.3056 -0.8074
H 0.6144 4.2003 1.8480
H 3.0635 3.9199 1.5482
H 2.3652 2.8382 2.7527
H 3.1240 2.0610 -0.0996
H 3.9578 1.5880 1.3618
H 1.9458 0.3692 2.1529
H 2.4405 -0.2313 0.5805
H 0.7372 1.2418 -0.4928
H -1.3401 0.1691 0.5510
H -0.2678 -0.5905 1.6927
H 0.9590 -1.1784 -0.7609
H -0.6804 -2.0898 -2.2520
H -2.6472 0.3723 -3.9233
H -1.2468 -0.2194 -4.6344
H -2.8391 -0.9273 -0.4375
H -3.1060 -1.7260 -1.9787
H -2.2061 -3.8363 -1.1179
H -3.4728 -3.2758 -0.0418
H -1.4496 -4.0821 1.2105
H -1.7709 -2.3855 1.5358
H 0.1997 -3.4333 -0.5283
H 1.0251 -3.7893 1.6292
H 0.7997 -2.2434 2.0630
H -0.9011 2.4447 0.9128
H -0.0411 1.9318 2.3645

Harmonic vibrations (cm^-1): 32, 34, 58, 84, 102, 125, 137, 162, 170, 185, 204, 208, 217, 240, 263, 277, 297, 317, 328, 355, 366, 385, 412, 430, 438, 450, 482, 492, 499, 504, 572, 596, 625, 650, 681, 782, 787, 808, 825, 835, 861, 866, 875, 891, 900, 908, 924, 932, 952, 969, 977, 1003, 1029, 1045, 1057, 1070, 1087, 1091, 1100, 1105, 1112, 1121, 1138, 1146, 1164, 1179, 1182, 1193, 1214, 1238, 1246, 1254, 1266, 1279, 1290, 1301, 1312, 1320, 1336, 1338, 1348, 1356, 1369, 1374, 1380, 1384, 1387, 1390, 1392, 1400, 1414, 1421, 1429, 1432, 1477, 1482, 1489, 1494, 1496, 1500, 1507, 1508, 1592, 1659, 1662, 2990, 2995, 3004, 3020, 3022, 3023, 3026, 3027, 3039, 3043, 3045, 3055, 3057, 3067, 3072, 3074, 3076, 3084, 3085, 3090, 3107, 3494, 3495, 3534, 3573, 3578, 3646
Zero-point energy: 11.243 eV
Entropy at 298.15 K (vibrations below 60 cm^-1 counted as 60): 591.3 J/(mol K)
Rotational constants (GHz): 0.467, 0.262, 0.196